Vibrations, calculated (gas phase, harmonic)

CNc1ccc([C@H](O)[C@]23CCCC[C@H]2NCC3)cc1, C16H24N2O

Frequencies (harmonic, cm-1): 38, 44, 65, 89, 101, 131, 159, 182, 188, 204, 238, 247, 276, 293, 310, 322, 338, 362, 402, 419, 424, 432, 472, 489, 514, 558, 585, 612, 640, 664, 671, 728, 762, 797, 806, 828, 835, 842, 858, 866, 881, 895, 937, 945, 966, 977, 986, 989, 1005, 1030, 1040, 1063, 1080, 1084, 1096, 1121, 1129, 1149, 1150, 1155, 1169, 1179, 1181, 1200, 1215, 1236, 1242, 1258, 1273, 1291, 1295, 1300, 1316, 1323, 1330, 1349, 1354, 1370, 1378, 1385, 1392, 1394, 1400, 1409, 1440, 1445, 1468, 1490, 1493, 1495, 1496, 1506, 1514, 1516, 1535, 1539, 1562, 1630, 1667, 2998, 3016, 3018, 3021, 3026, 3032, 3034, 3044, 3060, 3065, 3073, 3074, 3079, 3082, 3094, 3126, 3136, 3164, 3168, 3195, 3206, 3535, 3617, 3838
Zero-point energy: 240.5 kcal/mol
Entropy at 298.15 K (vibrations below 60 cm^-1 counted as 60): 555.4 J/(mol K)
Rotational constants (GHz): 0.678, 0.219, 0.217

CNc1ccc([C@H](O)[C@]23CCCC[C@@H]2NCC3)cc1, C16H24N2O

Frequencies (harmonic, cm-1): 38, 51, 62, 107, 114, 134, 159, 185, 207, 237, 250, 254, 301, 314, 337, 348, 386, 422, 424, 428, 457, 476, 488, 536, 551, 557, 614, 620, 631, 656, 730, 769, 778, 798, 807, 821, 828, 845, 854, 864, 868, 909, 942, 943, 952, 957, 968, 985, 1030, 1035, 1071, 1080, 1084, 1094, 1109, 1117, 1128, 1134, 1154, 1161, 1176, 1179, 1189, 1200, 1230, 1239, 1244, 1268, 1281, 1284, 1294, 1305, 1313, 1336, 1348, 1351, 1355, 1369, 1376, 1380, 1387, 1393, 1424, 1434, 1440, 1468, 1491, 1495, 1496, 1497, 1500, 1502, 1513, 1514, 1530, 1534, 1564, 1631, 1668, 2898, 2995, 3011, 3021, 3022, 3022, 3038, 3043, 3061, 3076, 3081, 3082, 3089, 3093, 3094, 3134, 3134, 3162, 3170, 3204, 3205, 3511, 3536, 3614
Zero-point energy: 241.1 kcal/mol
Entropy at 298.15 K (vibrations below 60 cm^-1 counted as 60): 543.1 J/(mol K)
Rotational constants (GHz): 0.798, 0.218, 0.190

CNc1ccc([C@H](O)[C@@]23CCCC[C@H]2NCC3)cc1, C16H24N2O

Frequencies (harmonic, cm-1): 25, 46, 79, 114, 126, 154, 158, 172, 209, 225, 246, 261, 276, 299, 314, 324, 347, 367, 413, 420, 425, 443, 474, 495, 534, 544, 565, 618, 624, 647, 677, 742, 777, 792, 806, 819, 831, 843, 850, 861, 870, 895, 928, 949, 952, 962, 971, 980, 1016, 1028, 1044, 1071, 1078, 1085, 1101, 1117, 1125, 1136, 1151, 1154, 1167, 1181, 1190, 1202, 1222, 1227, 1242, 1261, 1288, 1290, 1299, 1304, 1320, 1325, 1343, 1350, 1359, 1360, 1372, 1377, 1382, 1392, 1412, 1420, 1442, 1470, 1478, 1490, 1496, 1497, 1501, 1502, 1512, 1515, 1519, 1534, 1564, 1627, 1666, 2958, 3000, 3020, 3021, 3026, 3040, 3046, 3047, 3059, 3072, 3079, 3083, 3090, 3103, 3107, 3125, 3139, 3164, 3181, 3191, 3208, 3524, 3624, 3827
Zero-point energy: 240.7 kcal/mol
Entropy at 298.15 K (vibrations below 60 cm^-1 counted as 60): 545.3 J/(mol K)
Rotational constants (GHz): 0.808, 0.225, 0.221

CNc1ccc([C@H](O)[C@@]23CCCC[C@@H]2NCC3)cc1, C16H24N2O

Frequencies (harmonic, cm-1): 37, 44, 69, 98, 124, 148, 174, 185, 200, 225, 245, 265, 276, 323, 325, 343, 368, 399, 413, 422, 428, 460, 499, 520, 550, 596, 610, 636, 652, 669, 734, 745, 762, 796, 814, 828, 839, 842, 848, 867, 883, 918, 942, 945, 958, 963, 975, 992, 1004, 1030, 1042, 1076, 1082, 1089, 1095, 1114, 1131, 1152, 1155, 1164, 1172, 1180, 1185, 1203, 1223, 1236, 1246, 1259, 1277, 1287, 1299, 1305, 1309, 1320, 1341, 1350, 1355, 1370, 1377, 1381, 1388, 1396, 1403, 1435, 1439, 1468, 1488, 1489, 1490, 1493, 1496, 1501, 1511, 1512, 1534, 1537, 1563, 1630, 1668, 2995, 3013, 3018, 3020, 3023, 3024, 3028, 3053, 3068, 3071, 3072, 3078, 3080, 3085, 3091, 3119, 3135, 3162, 3164, 3187, 3205, 3527, 3559, 3619
Zero-point energy: 241.0 kcal/mol
Entropy at 298.15 K (vibrations below 60 cm^-1 counted as 60): 543.1 J/(mol K)
Rotational constants (GHz): 0.711, 0.226, 0.206

CNc1ccc([C@H](OC[C@H]2O[C@@H]2O)C(F)(F)F)nn1, C10H12F3N3O3

Frequencies (harmonic, cm-1): 24, 34, 44, 56, 69, 87, 109, 135, 140, 151, 185, 206, 239, 253, 293, 296, 319, 348, 359, 366, 400, 416, 470, 492, 542, 558, 560, 585, 637, 657, 663, 728, 783, 790, 821, 847, 860, 892, 920, 943, 996, 1012, 1044, 1059, 1081, 1120, 1134, 1137, 1157, 1166, 1169, 1177, 1180, 1210, 1229, 1245, 1259, 1305, 1314, 1325, 1330, 1347, 1371, 1379, 1415, 1429, 1458, 1488, 1498, 1499, 1517, 1542, 1547, 1611, 1651, 3030, 3041, 3093, 3097, 3119, 3136, 3154, 3169, 3186, 3217, 3655, 3837
Zero-point energy: 145.0 kcal/mol
Entropy at 298.15 K (vibrations below 60 cm^-1 counted as 60): 581.0 J/(mol K)
Rotational constants (GHz): 0.667, 0.201, 0.176

CNc1ccc(C)c(CC[C@H]2CCC[C@H](CN)[C@@H]2O)c1N, C17H29N3O

Frequencies (harmonic, cm-1): 26, 42, 49, 67, 78, 101, 109, 146, 169, 174, 177, 197, 221, 228, 246, 263, 285, 296, 323, 326, 336, 357, 365, 377, 383, 409, 454, 457, 469, 487, 513, 531, 555, 569, 593, 604, 631, 697, 702, 717, 756, 763, 780, 791, 802, 836, 850, 874, 886, 904, 914, 923, 928, 967, 981, 999, 1002, 1036, 1054, 1057, 1082, 1086, 1097, 1100, 1116, 1122, 1134, 1143, 1156, 1164, 1180, 1189, 1196, 1214, 1230, 1254, 1264, 1275, 1289, 1298, 1312, 1317, 1325, 1332, 1339, 1350, 1358, 1375, 1376, 1379, 1381, 1393, 1398, 1413, 1416, 1430, 1463, 1467, 1485, 1489, 1491, 1497, 1500, 1500, 1501, 1512, 1514, 1514, 1523, 1530, 1543, 1636, 1654, 1658, 1694, 2980, 2991, 3000, 3004, 3007, 3019, 3025, 3028, 3033, 3039, 3052, 3073, 3075, 3078, 3082, 3084, 3084, 3092, 3103, 3117, 3131, 3173, 3206, 3500, 3503, 3534, 3539, 3591, 3598
Zero-point energy: 283.4 kcal/mol
Entropy at 298.15 K (vibrations below 60 cm^-1 counted as 60): 623.6 J/(mol K)
Rotational constants (GHz): 0.543, 0.156, 0.125